# Computed geometry and vibrations (gas phase, Å, at the energy minimum)

## OB(O)c1c[nH]c(Cl)c1Cl, C4H4BCl2NO2

Frequencies (harmonic, cm-1): 46, 83, 119, 166, 236, 249, 293, 315, 402, 462, 472, 502, 522, 570, 629, 637, 654, 706, 805, 951, 957, 1006, 1053, 1150, 1204, 1260, 1345, 1408, 1421, 1472, 1534, 1592, 3273, 3679, 3878, 3886
Zero-point energy: 233 kJ/mol
Entropy at 298.15 K (vibrations below 60 cm^-1 counted as 60): 414.1 J/(mol K)
Rotational constants (GHz): 1.702, 0.660, 0.476

14
C4H4BCl2NO2
O 0.152 -2.555 -0.483
B 0.347 -1.553 0.422
O 0.823 -1.749 1.693
C 0.021 -0.096 0.026
C 0.175 0.982 0.875
N -0.196 2.123 0.230
C -0.595 1.807 -1.042
Cl -1.124 3.004 -2.124
C -0.474 0.453 -1.200
Cl -0.860 -0.381 -2.639
H 0.379 -3.432 -0.173
H 1.015 -2.659 1.917
H 0.524 1.003 1.892
H -0.188 3.053 0.604

## OB(O)c1cc(Br)nc2ncnnc12, C6H4BBrN4O2

Frequencies (harmonic, cm-1): 60, 97, 106, 128, 181, 200, 263, 267, 314, 349, 391, 489, 514, 531, 570, 583, 597, 618, 682, 719, 734, 813, 853, 860, 926, 934, 976, 1003, 1033, 1058, 1134, 1147, 1159, 1262, 1287, 1360, 1383, 1399, 1449, 1477, 1501, 1558, 1584, 1617, 3213, 3222, 3628, 3858
Zero-point energy: 300 kJ/mol
Entropy at 298.15 K (vibrations below 60 cm^-1 counted as 60): 447.8 J/(mol K)
Rotational constants (GHz): 0.739, 0.356, 0.240

18
C6H4BBrN4O2
O 2.274 -0.133 -2.391
B 1.056 -0.480 -1.902
O 0.219 -1.271 -2.602
C 0.693 0.100 -0.471
C 1.568 0.901 0.210
C 1.201 1.400 1.495
Br 2.455 2.505 2.371
N 0.088 1.168 2.117
C -0.805 0.372 1.466
N -1.970 0.109 2.081
C -2.793 -0.660 1.403
N -2.594 -1.204 0.176
N -1.465 -0.953 -0.423
C -0.545 -0.171 0.190
H 2.436 -0.521 -3.254
H -0.604 -1.420 -2.109
H 2.529 1.161 -0.209
H -3.745 -0.903 1.853

## OB(O)c1cc([C@H](O)c2cn[nH]n2)ccn1, C8H9BN4O3

Frequencies (harmonic, cm-1): 23, 24, 49, 81, 114, 143, 191, 221, 238, 274, 319, 339, 384, 401, 448, 478, 534, 542, 544, 585, 643, 675, 688, 718, 719, 762, 777, 816, 873, 892, 900, 937, 996, 1000, 1011, 1021, 1032, 1070, 1108, 1123, 1153, 1160, 1209, 1235, 1244, 1253, 1287, 1310, 1334, 1347, 1380, 1408, 1431, 1460, 1472, 1490, 1512, 1559, 1610, 1651, 2996, 3173, 3175, 3224, 3282, 3680, 3751, 3795, 3860
Zero-point energy: 491 kJ/mol
Entropy at 298.15 K (vibrations below 60 cm^-1 counted as 60): 492.6 J/(mol K)
Rotational constants (GHz): 0.980, 0.294, 0.252

25
C8H9BN4O3
O -2.244 -2.911 1.379
B -2.260 -1.725 2.044
O -3.182 -1.464 3.001
C -1.191 -0.625 1.697
C -0.185 -0.792 0.750
C 0.712 0.243 0.504
C 1.779 0.095 -0.551
O 2.840 0.985 -0.283
C 1.216 0.341 -1.924
C -0.046 0.096 -2.484
N -0.026 0.473 -3.762
N 1.206 0.917 -3.927
N 1.996 0.865 -2.868
C 0.574 1.413 1.237
C -0.452 1.498 2.173
N -1.322 0.517 2.407
H -2.940 -3.499 1.679
H -3.022 -0.573 3.338
H -0.112 -1.733 0.219
H 2.144 -0.938 -0.513
H 3.250 1.203 -1.125
H -0.936 -0.310 -2.039
H 1.520 1.291 -4.804
H 1.260 2.233 1.089
H -0.577 2.398 2.761

## OB(O)c1cc(COc2cncnc2F)[nH]c1F, C9H8BF2N3O3

Frequencies (harmonic, cm-1): 20, 24, 38, 64, 94, 110, 142, 174, 191, 229, 281, 316, 319, 349, 359, 441, 468, 476, 517, 524, 525, 562, 573, 598, 606, 614, 628, 643, 701, 715, 774, 780, 789, 850, 890, 916, 977, 1000, 1008, 1019, 1039, 1042, 1119, 1156, 1158, 1224, 1227, 1255, 1276, 1289, 1320, 1334, 1395, 1400, 1427, 1439, 1447, 1510, 1518, 1532, 1583, 1606, 1646, 1649, 3057, 3114, 3210, 3215, 3246, 3662, 3861, 3882
Zero-point energy: 479 kJ/mol
Entropy at 298.15 K (vibrations below 60 cm^-1 counted as 60): 528.8 J/(mol K)
Rotational constants (GHz): 0.779, 0.209, 0.195

26
C9H8BF2N3O3
O 2.160 -1.856 3.795
B 0.936 -1.741 3.196
O 0.000 -2.697 3.447
C 0.557 -0.581 2.248
C -0.677 -0.363 1.542
C -0.579 0.790 0.815
C -1.551 1.500 -0.053
O -0.973 1.906 -1.299
C -0.670 0.934 -2.189
C -0.935 -0.422 -2.087
N -0.606 -1.288 -3.059
C -0.006 -0.786 -4.122
N 0.307 0.504 -4.324
C -0.025 1.322 -3.370
F 0.269 2.603 -3.529
N 0.682 1.320 1.042
C 1.332 0.484 1.880
F 2.585 0.770 2.226
H 2.765 -1.149 3.570
H 0.336 -3.372 4.040
H -1.538 -1.008 1.588
H -1.877 2.440 0.388
H -2.429 0.873 -0.214
H -1.408 -0.839 -1.210
H 0.265 -1.472 -4.911
H 1.078 2.125 0.589

## OB(O)c1cc(F)cnn1, C4H4BFN2O2

Frequencies (harmonic, cm-1): 72, 134, 135, 236, 306, 361, 407, 463, 512, 542, 544, 589, 689, 709, 726, 773, 923, 938, 940, 1023, 1038, 1059, 1103, 1141, 1197, 1285, 1363, 1404, 1469, 1487, 1596, 1640, 3208, 3220, 3763, 3858
Zero-point energy: 244 kJ/mol
Entropy at 298.15 K (vibrations below 60 cm^-1 counted as 60): 378.8 J/(mol K)
Rotational constants (GHz): 2.718, 0.893, 0.672

14
C4H4BFN2O2
O 1.628 -1.164 1.852
B 0.858 -0.062 1.669
O 0.738 0.893 2.617
C 0.086 0.096 0.303
C 0.150 -0.835 -0.739
C -0.583 -0.533 -1.854
F -0.601 -1.342 -2.912
C -1.324 0.642 -1.887
N -1.349 1.493 -0.866
N -0.644 1.218 0.225
H 2.058 -1.169 2.710
H 0.149 1.588 2.296
H 0.743 -1.734 -0.659
H -1.911 0.906 -2.755

## OB(O)c1cc(NCc2cccc(F)c2)cnn1, C11H11BFN3O2

Frequencies (harmonic, cm-1): 15, 23, 49, 64, 97, 118, 138, 175, 225, 235, 242, 280, 317, 370, 410, 433, 443, 449, 492, 519, 521, 547, 549, 590, 595, 658, 695, 704, 730, 734, 776, 780, 807, 888, 893, 916, 923, 950, 965, 996, 1017, 1022, 1026, 1030, 1064, 1100, 1110, 1124, 1158, 1170, 1182, 1244, 1248, 1296, 1308, 1326, 1340, 1354, 1395, 1414, 1466, 1488, 1498, 1517, 1523, 1530, 1592, 1637, 1645, 1664, 3005, 3053, 3160, 3188, 3201, 3204, 3207, 3221, 3610, 3736, 3856
Zero-point energy: 576 kJ/mol
Entropy at 298.15 K (vibrations below 60 cm^-1 counted as 60): 530.9 J/(mol K)
Rotational constants (GHz): 1.069, 0.143, 0.135

29
C11H11BFN3O2
O -0.633 2.631 -4.036
B -0.360 3.573 -3.095
O -0.319 4.890 -3.400
C -0.085 3.119 -1.612
C -0.105 1.789 -1.190
C 0.145 1.535 0.149
N 0.106 0.293 0.720
C 0.052 -0.907 -0.093
C 0.025 -2.126 0.788
C -0.977 -2.276 1.747
C -0.999 -3.397 2.567
C -0.027 -4.385 2.442
C 0.952 -4.217 1.484
F 1.899 -5.158 1.349
C 1.002 -3.107 0.656
C 0.417 2.668 0.943
N 0.433 3.910 0.496
N 0.174 4.147 -0.792
H -0.785 3.022 -4.900
H -0.110 5.380 -2.593
H -0.312 1.007 -1.906
H 0.573 0.196 1.607
H -0.857 -0.870 -0.699
H 0.900 -0.964 -0.783
H -1.735 -1.511 1.850
H -1.778 -3.508 3.308
H -0.022 -5.266 3.067
H 1.795 -3.021 -0.074
H 0.631 2.554 2.000